**Reaction energies (calculated, isolated molecules, 298.15 K, machine-learned potential, ±0.7 kcal/mol)**

| reaction | reaction enthalpy (kcal/mol) | ΔG (kcal/mol) | log10 K |
| --- | --- | --- | --- |
| O=C(C=CC(O)c1ccc(Cl)cc1Cl)B(O)O + hydrogen chloride (Cl) → O=C(C=CC(O)c1ccc(Cl)cc1)B(O)O + chlorine (ClCl) | 28.2 | 27.3 | -20.0 |
| CS(=O)COCCC(Br)CBr → C=CCCOCS(C)=O + bromine (BrBr) | 29.8 | 17.5 | -12.8 |
| CCC(Cl)OC(=O)COC + hydrogen chloride (Cl) → CCCOC(=O)COC + chlorine (ClCl) | 30.7 | 29.9 | -21.9 |
| CN=C(C)CN(C)C(=O)CC(C)C + water (O) → CC(=O)CN(C)C(=O)CC(C)C + methylamine (CN) | 0.6 | -0.4 | 0.3 |